Conformers (calculated, isolated molecules, atoms numbered as in the SMILES, hydrogens last, ±0.1 kcal/mol)

**CC(C)(C)c1cccc(OC[N+](=O)[O-])c1**

conformer,shape,ΔE (kcal/mol)
1,C1-C2-C5-C6 3°; C8-C9-O10-C11 -171°; C9-O10-C11-N12 -77°; O10-C11-N12-O13 -14°,0.00
2,C1-C2-C5-C6 -179°; C8-C9-O10-C11 -170°; C9-O10-C11-N12 -77°; O10-C11-N12-O13 169°,0.15
3,C1-C2-C5-C6 3°; C8-C9-O10-C11 -8°; C9-O10-C11-N12 79°; O10-C11-N12-O13 9°,0.33
4,C1-C2-C5-C6 -58°; C8-C9-O10-C11 -63°; C9-O10-C11-N12 -82°; O10-C11-N12-O13 178°,1.09

**CC(C)COc1cccc(Br)c1**

conformer,shape,ΔE (kcal/mol)
1,C1-C2-C4-O5 175°; C2-C4-O5-C6 179°; C4-O5-C6-C7 -180°,0.00
2,C1-C2-C4-O5 62°; C2-C4-O5-C6 -179°; C4-O5-C6-C7 -1°,0.19
3,C1-C2-C4-O5 62°; C2-C4-O5-C6 -180°; C4-O5-C6-C7 -180°,0.32
4,C1-C2-C4-O5 178°; C2-C4-O5-C6 -79°; C4-O5-C6-C7 180°,0.87

**CC(C)COc1cccc(C(C)(C)C)c1**

conformer,shape,ΔE (kcal/mol)
1,C1-C2-C4-O5 176°; C2-C4-O5-C6 179°; C4-O5-C6-C7 1°; C9-C10-C11-C12 -180°,0.00
2,C1-C2-C4-O5 -176°; C2-C4-O5-C6 -179°; C4-O5-C6-C7 179°; C9-C10-C11-C12 0°,0.08
3,C1-C2-C4-O5 -62°; C2-C4-O5-C6 -177°; C4-O5-C6-C7 -1°; C9-C10-C11-C12 -1°,0.49
4,C1-C2-C4-O5 -60°; C2-C4-O5-C6 -79°; C4-O5-C6-C7 179°; C9-C10-C11-C12 -118°,0.86